Computed acidities (gas phase, 298.15 K, machine-learned potential, ±2 kJ/mol)

**C#CCC=Cc1cccc([N+](=O)[O-])c1**

ion formed: atom, deprotonation enthalpy (kJ/mol)
- [C-]#CCC=Cc1cccc([N+](=O)[O-])c1: C, 1550.5

**CN(C)C1C(=O)NC(=O)C1C(=O)O**

- CN(C)C1C(=O)[N-]C(=O)C1C(=O)O: N, 1356.7
- CN(C)C1C(=O)NC(=O)[C-]1C(=O)O: C, 1358.6
- CN(C)C1C(=O)NC(=O)C1C(=O)[O-]: O, 1382.9
- CN(C)[C-]1C(=O)NC(=O)C1C(=O)O: C, 1444.6

**C1CCC23COCCC2CCNCCC3OC1**

- C1CCC23COCCC2CC[N-]CCC3OC1: N, 1614.7

**CC1CC(N(C)C)C(=O)O1**

- CC1C[C-](N(C)C)C(=O)O1: C, 1536.2

**COC(=O)C1NC(=O)NC1=O**

- COC(=O)[c-]1[nH]c(=O)[nH]c1=O: C, 1397.8
- COC(=O)C1NC(=O)[N-]C1=O: N, 1404.0
- COC(=O)C1[N-]C(=O)NC1=O: N, 1429.3

**NC1(NO)CCC(OC(F)(F)F)c2[nH]nnc21**

- NC1(NO)CCC(OC(F)(F)F)c2[n-]nnc21: N, 1362.0
- NC1(N[O-])CCC(OC(F)(F)F)c2[nH]nnc21: O, 1510.4
- [NH-]C1(NO)CCC(OC(F)(F)F)c2[nH]nnc21: N, 1527.8
- NC1([N-]O)CCC(OC(F)(F)F)c2[nH]nnc21: N, 1558.4

**O=C1OC(Cl)CC1S**

- O=C1OC(Cl)CC1[S-]: S, 1397.5
- O=C1OC(Cl)C[C-]1S: C, 1451.0

**CN(C)c1nc(OC(F)(F)F)c[nH]1**

- CN(C)c1nc(OC(F)(F)F)c[n-]1: N, 1411.1

**O=C(O)C1CCC(=O)C(Cc2ccccc2)C1**

- O=C([O-])C1CCC(=O)C(Cc2ccccc2)C1: O, 1395.3
- O=C1CCC(C(=O)O)C[C-]1Cc1ccccc1: C, 1486.0
- O=C(O)C1C[CH-]C(=O)C(Cc2ccccc2)C1: C, 1496.6
- O=C(O)[C-]1CCC(=O)C(Cc2ccccc2)C1: C, 1501.4